**Conformers, computed (gas phase, atoms numbered as in the SMILES, hydrogens last, machine-learned potential, ±0.4 kJ/mol)**

N#C[C@@]1([C@@H](O)[C@@H](/C=N\O)CC2CCCCCC2)CCC[C@H](Cl)CC1:

{"conformer": "1", "shape": "C2-C3-C4-O5 176°; C3-C4-O5-H26 -173°; C3-C4-C6-C7 135°; C4-C6-C7-N8 55°; C7-N8-O9-H29 -179°; hydrogen bond O5-H···O9 2.00 Å", "relative_energy_kj_per_mol": 0.00}
{"conformer": "2", "shape": "C2-C3-C4-O5 50°; C3-C4-O5-H26 -61°; C3-C4-C6-C7 65°; C4-C6-C7-N8 -125°; C7-N8-O9-H29 180°", "relative_energy_kj_per_mol": 4.08}
{"conformer": "3", "shape": "C2-C3-C4-O5 -169°; C3-C4-O5-H26 157°; C3-C4-C6-C7 163°; C4-C6-C7-N8 78°; C7-N8-O9-H29 -179°; hydrogen bond O5-H···O9 1.88 Å", "relative_energy_kj_per_mol": 4.23}
{"conformer": "4", "shape": "C2-C3-C4-O5 -163°; C3-C4-O5-H26 151°; C3-C4-C6-C7 167°; C4-C6-C7-N8 80°; C7-N8-O9-H29 -179°; hydrogen bond O5-H···O9 1.88 Å", "relative_energy_kj_per_mol": 4.76}
{"conformer": "5", "shape": "C2-C3-C4-O5 -54°; C3-C4-O5-H26 62°; C3-C4-C6-C7 170°; C4-C6-C7-N8 -83°; C7-N8-O9-H29 -179°", "relative_energy_kj_per_mol": 9.92}

N#C[C@@]1([C@@H](O)[C@H]2OCCc3cn[nH]c32)CCCCC[C@H]1NO:

{"conformer": "1", "shape": "C2-C3-C4-O5 -92°; C3-C4-O5-H24 38°; C3-C4-C6-O7 52°; C19-C20-N21-O22 -175°; C20-N21-O22-H44 -117°; hydrogen bond O5-H···O22 1.77 Å; hydrogen bond N13-H···O5 2.25 Å", "relative_energy_kj_per_mol": 0.00}
{"conformer": "2", "shape": "C2-C3-C4-O5 64°; C3-C4-O5-H24 -64°; C3-C4-C6-O7 -47°; C19-C20-N21-O22 -61°; C20-N21-O22-H44 -107°; hydrogen bond O22-H···N12 2.23 Å", "relative_energy_kj_per_mol": 7.81}
{"conformer": "3", "shape": "C2-C3-C4-O5 -173°; C3-C4-O5-H24 -161°; C3-C4-C6-O7 95°; C19-C20-N21-O22 -150°; C20-N21-O22-H44 -116°", "relative_energy_kj_per_mol": 21.01}
{"conformer": "4", "shape": "C2-C3-C4-O5 -56°; C3-C4-O5-H24 53°; C3-C4-C6-O7 61°; C19-C20-N21-O22 -54°; C20-N21-O22-H44 -124°; hydrogen bond N13-H···O5 2.20 Å", "relative_energy_kj_per_mol": 23.16}
{"conformer": "5", "shape": "C2-C3-C4-O5 -64°; C3-C4-O5-H24 -44°; C3-C4-C6-O7 121°; C19-C20-N21-O22 -60°; C20-N21-O22-H44 -126°", "relative_energy_kj_per_mol": 24.30}

N#C[C@@]1(C=O)C[C@@H]2CCOC[C@]2(F)N1:

{"conformer": "1", "shape": "C2-C3-C4-O5 115°; C6 on C7 equatorial; F13 on C12 equatorial; N14 on C12 axial", "relative_energy_kj_per_mol": 0.00}
{"conformer": "2", "shape": "C2-C3-C4-O5 -129°; C6 on C7 equatorial; F13 on C12 equatorial; N14 on C12 axial; hydrogen bond N14-H···O5 2.21 Å", "relative_energy_kj_per_mol": 1.19}
{"conformer": "3", "shape": "C2-C3-C4-O5 -133°; C6 on C7 axial; F13 on C12 axial; N14 on C12 equatorial", "relative_energy_kj_per_mol": 13.04}
{"conformer": "4", "shape": "C2-C3-C4-O5 119°", "relative_energy_kj_per_mol": 19.88}

N#C[C@@]1(C=O)C[C@H]2CCOC[C@@]2(F)N1:

{"conformer": "1", "shape": "C2-C3-C4-O5 -120°; C6 on C7 equatorial; F13 on C12 equatorial; N14 on C12 axial", "relative_energy_kj_per_mol": 0.00}
{"conformer": "2", "shape": "C2-C3-C4-O5 109°; C6 on C7 equatorial; F13 on C12 equatorial; N14 on C12 axial", "relative_energy_kj_per_mol": 6.78}
{"conformer": "3", "shape": "C2-C3-C4-O5 117°", "relative_energy_kj_per_mol": 19.97}
{"conformer": "4", "shape": "C2-C3-C4-O5 104°", "relative_energy_kj_per_mol": 20.66}
{"conformer": "5", "shape": "C2-C3-C4-O5 102°", "relative_energy_kj_per_mol": 31.23}

N#C[C@@]1(C=O)CCCS[C@@H]1C(=O)N[C@@H]1N[C@@H]2NCCC[C@H]2O1:

{"conformer": "1", "shape": "C2-C3-C4-O5 -62°; S9-C10-C11-O12 -143°; C10-C11-N13-C14 -177°; C11-N13-C14-N15 -158°; C2 on C3 axial; C4 on C3 equatorial; C11 on C10 axial; N15 on C16 equatorial; O22 on C21 equatorial", "relative_energy_kj_per_mol": 0.00}
{"conformer": "2", "shape": "C2-C3-C4-O5 95°; S9-C10-C11-O12 -154°; C10-C11-N13-C14 -177°; C11-N13-C14-N15 -159°; C2 on C3 axial; C4 on C3 equatorial; C11 on C10 axial; N15 on C16 equatorial; O22 on C21 equatorial", "relative_energy_kj_per_mol": 0.50}
{"conformer": "3", "shape": "C2-C3-C4-O5 91°; S9-C10-C11-O12 -119°; C10-C11-N13-C14 -179°; C11-N13-C14-N15 -160°; C2 on C3 equatorial; C4 on C3 axial; C11 on C10 equatorial; N15 on C16 equatorial; O22 on C21 equatorial", "relative_energy_kj_per_mol": 17.97}
{"conformer": "4", "shape": "C2-C3-C4-O5 -63°; S9-C10-C11-O12 -143°; C10-C11-N13-C14 -169°; C11-N13-C14-N15 -132°; C2 on C3 axial; C4 on C3 equatorial; C11 on C10 axial; N15 on C16 equatorial; O22 on C21 equatorial", "relative_energy_kj_per_mol": 18.55}
{"conformer": "5", "shape": "C2-C3-C4-O5 54°; S9-C10-C11-O12 -110°; C10-C11-N13-C14 179°; C11-N13-C14-N15 -157°; C2 on C3 equatorial; C4 on C3 axial; C11 on C10 equatorial; N15 on C16 equatorial; O22 on C21 equatorial", "relative_energy_kj_per_mol": 19.24}

N#C[C@@]1(C=O)CCCS[C@@H]1C(=O)N[C@@H]1N[C@H]2NCCC[C@@H]2O1:

{"conformer": "1", "shape": "C2-C3-C4-O5 -63°; S9-C10-C11-O12 -144°; C10-C11-N13-C14 -178°; C11-N13-C14-N15 -70°; C2 on C3 axial; C4 on C3 equatorial; C11 on C10 axial; N15 on C16 equatorial; O22 on C21 equatorial", "relative_energy_kj_per_mol": 0.00}
{"conformer": "2", "shape": "C2-C3-C4-O5 97°; S9-C10-C11-O12 -156°; C10-C11-N13-C14 166°; C11-N13-C14-N15 56°; C2 on C3 axial; C4 on C3 equatorial; C11 on C10 axial; N15 on C16 equatorial; O22 on C21 equatorial", "relative_energy_kj_per_mol": 4.64}
{"conformer": "3", "shape": "C2-C3-C4-O5 -61°; S9-C10-C11-O12 -145°; C10-C11-N13-C14 167°; C11-N13-C14-N15 54°; C2 on C3 axial; C4 on C3 equatorial; C11 on C10 axial; N15 on C16 equatorial; O22 on C21 equatorial", "relative_energy_kj_per_mol": 6.44}
{"conformer": "4", "shape": "C2-C3-C4-O5 134°; S9-C10-C11-O12 -67°; C10-C11-N13-C14 -176°; C11-N13-C14-N15 -68°; C2 on C3 axial; C4 on C3 equatorial; C11 on C10 axial; N15 on C16 equatorial; O22 on C21 equatorial", "relative_energy_kj_per_mol": 13.37}
{"conformer": "5", "shape": "C2-C3-C4-O5 -76°; S9-C10-C11-O12 -113°; C10-C11-N13-C14 -1°; C11-N13-C14-N15 169°; C2 on C3 axial; C4 on C3 equatorial; C11 on C10 axial; N15 on C16 equatorial; O22 on C21 equatorial", "relative_energy_kj_per_mol": 17.05}